Conformers, computed (isolated molecules, atoms numbered as in the SMILES, hydrogens last, from a machine-learned potential, ±0.004 eV)

C=C(O[C@@H](C)[C@@]12CCCC[C@H]1[C@H](C=O)C[C@H](CN)C2)C(=O)O

| conformer | shape | ΔE (eV) |
| --- | --- | --- |
| 1 | C1-C2-O3-C4 -4°; C2-O3-C4-C5 83°; O3-C4-C6-C7 -55°; C11-C12-C13-O14 132°; C15-C16-C17-N18 175°; C4 on C6 axial; C19 on C6 equatorial; C12 on C11 equatorial; C4 on C6 axial; C7 on C6 equatorial; C10 on C11 equatorial; C13 on C12 equatorial; C17 on C16 equatorial | 0.000 |
| 2 | C1-C2-O3-C4 -3°; C2-O3-C4-C5 83°; O3-C4-C6-C7 -56°; C11-C12-C13-O14 131°; C15-C16-C17-N18 -64°; C4 on C6 axial; C19 on C6 equatorial; C12 on C11 equatorial; C4 on C6 axial; C7 on C6 equatorial; C10 on C11 equatorial; C13 on C12 equatorial; C17 on C16 equatorial | 0.029 |
| 3 | C1-C2-O3-C4 -1°; C2-O3-C4-C5 81°; O3-C4-C6-C7 -55°; C11-C12-C13-O14 130°; C15-C16-C17-N18 171° | 0.175 |
| 4 | C1-C2-O3-C4 -2°; C2-O3-C4-C5 82°; O3-C4-C6-C7 -159°; C11-C12-C13-O14 -15°; C15-C16-C17-N18 64°; C4 on C6 axial; C19 on C6 equatorial; C12 on C11 equatorial; C4 on C6 axial; C7 on C6 equatorial; C10 on C11 equatorial; C13 on C12 equatorial; C17 on C16 equatorial | 0.196 |
| 5 | C1-C2-O3-C4 3°; C2-O3-C4-C5 80°; O3-C4-C6-C7 -54°; C11-C12-C13-O14 132°; C15-C16-C17-N18 171° | 0.198 |

C=C(OC(F)(F)F)[C@@H]1CC[C@@H](C(=O)O)CCSC1

| conformer | shape | ΔE (eV) |
| --- | --- | --- |
| 1 | C1-C2-O3-C4 -7°; C2-O3-C4-F5 64°; C1-C2-C8-C9 111°; C10-C11-C12-O13 32°; C11-C12-O14-H27 -177° | 0.000 |
| 2 | C1-C2-O3-C4 -6°; C2-O3-C4-F5 -178°; C1-C2-C8-C9 115°; C10-C11-C12-O13 104°; C11-C12-O14-H27 177° | 0.009 |
| 3 | C1-C2-O3-C4 4°; C2-O3-C4-F5 59°; C1-C2-C8-C9 8°; C10-C11-C12-O13 104°; C11-C12-O14-H27 178° | 0.013 |
| 4 | C1-C2-O3-C4 -125°; C2-O3-C4-F5 39°; C1-C2-C8-C9 14°; C10-C11-C12-O13 35°; C11-C12-O14-H27 -177° | 0.022 |
| 5 | C1-C2-O3-C4 2°; C2-O3-C4-F5 179°; C1-C2-C8-C9 -113°; C10-C11-C12-O13 -7°; C11-C12-O14-H27 177° | 0.053 |

C=C(OC(F)(F)F)[C@@H]1CC[C@H](C(=O)O)CCSC1

| conformer | shape | ΔE (eV) |
| --- | --- | --- |
| 1 | C1-C2-O3-C4 -3°; C2-O3-C4-F5 -179°; C1-C2-C8-C9 -116°; C10-C11-C12-O13 -103°; C11-C12-O14-H27 -177° | 0.000 |
| 2 | C1-C2-O3-C4 0°; C2-O3-C4-F5 -180°; C1-C2-C8-C9 -115°; C10-C11-C12-O13 99°; C11-C12-O14-H27 178° | 0.044 |
| 3 | C1-C2-O3-C4 -3°; C2-O3-C4-F5 -179°; C1-C2-C8-C9 -117°; C10-C11-C12-O13 -21°; C11-C12-O14-H27 177° | 0.048 |
| 4 | C1-C2-O3-C4 122°; C2-O3-C4-F5 -160°; C1-C2-C8-C9 112°; C10-C11-C12-O13 -104°; C11-C12-O14-H27 -178° | 0.059 |
| 5 | C1-C2-O3-C4 2°; C2-O3-C4-F5 179°; C1-C2-C8-C9 -118°; C10-C11-C12-O13 114°; C11-C12-O14-H27 179° | 0.069 |

C=C(OC(F)(F)F)[C@@H]1CCC[C@@]2(C)NCC[C@@H]12

| conformer | shape | ΔE (eV) |
| --- | --- | --- |
| 1 | C1-C2-O3-C4 0°; C2-O3-C4-F5 62°; C1-C2-C8-C9 -115°; C2 on C8 equatorial; C13 on C12 equatorial; N14 on C12 axial; C16 on C17 equatorial | 0.000 |
| 2 | C1-C2-O3-C4 -5°; C2-O3-C4-F5 -59°; C1-C2-C8-C9 108°; C2 on C8 equatorial; C13 on C12 equatorial; N14 on C12 axial; C16 on C17 equatorial | 0.045 |
| 3 | C1-C2-O3-C4 4°; C2-O3-C4-F5 179°; C1-C2-C8-C9 57°; C2 on C8 equatorial; C13 on C12 equatorial; N14 on C12 axial; C16 on C17 equatorial | 0.089 |
| 4 | C1-C2-O3-C4 125°; C2-O3-C4-F5 -159°; C1-C2-C8-C9 110°; C2 on C8 equatorial; C13 on C12 equatorial; N14 on C12 axial; C16 on C17 equatorial | 0.092 |

C=C(OC(F)(F)F)[C@@H]1CCC[C@]2(C)NCC[C@@H]12

| conformer | shape | ΔE (eV) |
| --- | --- | --- |
| 1 | C1-C2-O3-C4 -1°; C2-O3-C4-F5 -180°; C1-C2-C8-C9 -117°; C2 on C8 equatorial; C13 on C12 axial; N14 on C12 equatorial; C16 on C17 equatorial | 0.000 |
| 2 | C1-C2-O3-C4 11°; C2-O3-C4-F5 176°; C1-C2-C8-C9 18°; C2 on C8 equatorial; C13 on C12 axial; N14 on C12 equatorial; C16 on C17 equatorial | 0.038 |
| 3 | C1-C2-O3-C4 -80°; C2-O3-C4-F5 70°; C1-C2-C8-C9 15°; C2 on C8 equatorial; C13 on C12 axial; N14 on C12 equatorial; C16 on C17 equatorial | 0.068 |

C=C(OC(F)(F)F)[C@@H]1CCC[C@]2(C)NCC[C@H]12

| conformer | shape | ΔE (eV) |
| --- | --- | --- |
| 1 | C1-C2-O3-C4 4°; C2-O3-C4-F5 59°; C1-C2-C8-C9 11°; C2 on C8 equatorial; C13 on C12 axial; N14 on C12 equatorial; C16 on C17 axial | 0.000 |
| 2 | C1-C2-O3-C4 -120°; C2-O3-C4-F5 41°; C1-C2-C8-C9 9°; C2 on C8 equatorial; C13 on C12 axial; N14 on C12 equatorial; C16 on C17 axial | 0.045 |
| 3 | C1-C2-O3-C4 -1°; C2-O3-C4-F5 -179°; C1-C2-C8-C9 130°; C2 on C8 equatorial; C13 on C12 axial; N14 on C12 equatorial; C16 on C17 axial | 0.070 |
| 4 | C1-C2-O3-C4 9°; C2-O3-C4-F5 176°; C1-C2-C8-C9 8° | 0.102 |
| 5 | C1-C2-O3-C4 0°; C2-O3-C4-F5 180°; C1-C2-C8-C9 -121° | 0.115 |